Conformers of NC(=O)[C@H](O)C(=O)OCF (calculated, gas phase, atoms numbered as in the SMILES, hydrogens last, machine-learned potential, ±0.4 kJ/mol):

conformer,shape,ΔE (kJ/mol)
1,H11-N1-C2-O3 169°; N1-C2-C4-O5 179°; C2-C4-O5-H14 0°; C2-C4-C6-O7 -69°; C4-C6-O8-C9 -178°; hydrogen bond N1-H···O7 2.19 Å; hydrogen bond O5-H···O3 1.94 Å,0.00
2,H11-N1-C2-O3 168°; N1-C2-C4-O5 179°; C2-C4-O5-H14 1°; C2-C4-C6-O7 -62°; C4-C6-O8-C9 178°; hydrogen bond N1-H···O7 2.14 Å; hydrogen bond O5-H···O3 1.94 Å,1.27
3,H11-N1-C2-O3 5°; N1-C2-C4-O5 4°; C2-C4-O5-H14 -112°; C2-C4-C6-O7 108°; C4-C6-O8-C9 179°; hydrogen bond O5-H···O7 2.04 Å,2.82
4,H11-N1-C2-O3 169°; N1-C2-C4-O5 16°; C2-C4-O5-H14 -122°; C2-C4-C6-O7 119°; C4-C6-O8-C9 178°; hydrogen bond O5-H···O7 2.00 Å,4.34
5,H11-N1-C2-O3 1°; N1-C2-C4-O5 -7°; C2-C4-O5-H14 -102°; C2-C4-C6-O7 100°; C4-C6-O8-C9 176°; hydrogen bond O5-H···O7 2.08 Å,10.82

16
NC(=O)[C@H](O)C(=O)OCF conformer 1, 0.00 kJ/mol
N 0.8396 -2.2568 0.0515
C 1.1546 -1.2119 0.8340
O 1.4420 -1.2811 2.0140
C 1.2008 0.1704 0.1503
O 1.5177 1.1359 1.0883
C -0.1067 0.4160 -0.5826
O -0.4179 -0.2120 -1.5630
O -0.8587 1.3736 -0.0221
C -2.1003 1.5968 -0.6424
F -2.9895 0.6595 -0.2119
H 0.4519 -2.0935 -0.8624
H 0.7332 -3.1553 0.4861
H 1.9603 0.1169 -0.6361
H 1.6134 0.6514 1.9240
H -2.0109 1.5169 -1.7213
H -2.4297 2.5732 -0.3063

16
NC(=O)[C@H](O)C(=O)OCF conformer 2, 1.27 kJ/mol
N -2.3198 -0.7789 -0.3504
C -1.7889 -0.1221 0.6938
O -2.3897 0.6588 1.4081
C -0.3180 -0.4388 1.0325
O 0.0791 0.3269 2.1136
C 0.5522 -0.2672 -0.2024
O 0.3993 -0.9361 -1.1934
O 1.4806 0.6890 -0.0671
C 2.3386 0.8541 -1.1692
F 3.3236 -0.0829 -1.1122
H -1.7097 -1.2591 -0.9905
H -3.2539 -0.5403 -0.6298
H -0.2648 -1.5084 1.2636
H -0.7071 0.8398 2.3594
H 2.7812 1.8369 -1.0543
H 1.7972 0.7283 -2.1017

16
NC(=O)[C@H](O)C(=O)OCF conformer 3, 2.82 kJ/mol
N 2.5852 -0.8875 -0.1092
C 1.6413 -0.1298 0.4823
O 1.8046 1.0020 0.8858
C 0.2778 -0.8376 0.6124
O 0.3168 -2.1637 0.1584
C -0.7683 -0.0759 -0.1767
O -1.2273 -0.5054 -1.2029
O -1.1052 1.0838 0.3964
C -2.0550 1.8536 -0.3000
F -3.3022 1.3944 -0.0056
H 3.5209 -0.5295 -0.1571
H 2.3838 -1.8471 -0.3207
H 0.0112 -0.8028 1.6690
H -0.2295 -2.1920 -0.6389
H -1.9014 1.7735 -1.3716
H -1.9528 2.8639 0.0783

16
NC(=O)[C@H](O)C(=O)OCF conformer 4, 4.34 kJ/mol
N -1.8075 1.7703 0.6335
C -0.4907 1.4833 0.6955
O 0.2065 1.5965 1.6794
C 0.0862 0.9567 -0.6310
O -0.7629 1.2107 -1.7164
C 0.3332 -0.5385 -0.5471
O -0.2278 -1.3152 -1.2754
O 1.2397 -0.8671 0.3795
C 1.4692 -2.2471 0.5382
F 0.4677 -2.7849 1.2838
H -2.2549 1.8005 -0.2643
H -2.2327 2.2046 1.4314
H 1.0489 1.4547 -0.7583
H -0.9632 0.3495 -2.1087
H 2.4010 -2.3283 1.0861
H 1.4873 -2.7455 -0.4263